Computed tautomeric equilibria (isolated molecules, 298.15 K, ±0.5 kcal/mol)

tautomer A,tautomer B,ΔH (A to B) (kcal/mol),ΔG (A to B) (kcal/mol)
O=C1C=CC=C(OCBr)C1,Oc1cccc(OCBr)c1,-15.4,-14.8